**Conformers (calculated, isolated molecules, atoms numbered as in the SMILES, hydrogens last, ±0.004 eV)**

**CC(=O)N[C@]1(C#N)CC[C@H](CN)C[C@H]([P@](C)CCN)C1**

| conformer | shape | relative energy (eV) |
| --- | --- | --- |
| 1 | C1-C2-N4-C5 173°; C2-N4-C5-C6 -57°; C9-C10-C11-N12 64°; C10-C11-N12-H32 -170°; C13-C14-P15-C16 175° | 0.000 |
| 2 | C1-C2-N4-C5 178°; C2-N4-C5-C6 176°; C9-C10-C11-N12 169°; C10-C11-N12-H32 -69°; C13-C14-P15-C16 61° | 0.021 |
| 3 | C1-C2-N4-C5 -178°; C2-N4-C5-C6 179°; C9-C10-C11-N12 64°; C10-C11-N12-H32 70°; C13-C14-P15-C16 56° | 0.022 |
| 4 | C1-C2-N4-C5 171°; C2-N4-C5-C6 -55°; C9-C10-C11-N12 64°; C10-C11-N12-H32 70°; C13-C14-P15-C16 159° | 0.023 |
| 5 | C1-C2-N4-C5 -177°; C2-N4-C5-C6 54°; C9-C10-C11-N12 -62°; C10-C11-N12-H32 -77°; C13-C14-P15-C16 175° | 0.031 |

**CC(=O)N[C@]1(C#N)CC[C@H](CN)C[C@H]([P@@](C)CCN)C1**

| conformer | shape | relative energy (eV) |
| --- | --- | --- |
| 1 | C1-C2-N4-C5 -174°; C2-N4-C5-C6 54°; C9-C10-C11-N12 65°; C10-C11-N12-H32 57°; C13-C14-P15-C16 63° | 0.000 |
| 2 | C1-C2-N4-C5 172°; C2-N4-C5-C6 -56°; C9-C10-C11-N12 -61°; C10-C11-N12-H32 60°; C13-C14-P15-C16 64° | 0.016 |
| 3 | C1-C2-N4-C5 177°; C2-N4-C5-C6 -59°; C9-C10-C11-N12 -62°; C10-C11-N12-H32 163°; C13-C14-P15-C16 178° | 0.029 |
| 4 | C1-C2-N4-C5 -175°; C2-N4-C5-C6 54°; C9-C10-C11-N12 64°; C10-C11-N12-H32 -173°; C13-C14-P15-C16 67° | 0.031 |
| 5 | C1-C2-N4-C5 174°; C2-N4-C5-C6 -59°; C9-C10-C11-N12 175°; C10-C11-N12-H32 175°; C13-C14-P15-C16 178° | 0.046 |

**O=C(CS)Nc1cccc(F)c1**

| conformer | shape | relative energy (eV) |
| --- | --- | --- |
| 1 | O1-C2-C3-S4 164°; C2-C3-S4-H15 -71°; O1-C2-N5-C6 1°; C2-N5-C6-C7 179° | 0.000 |
| 2 | O1-C2-C3-S4 162°; C2-C3-S4-H15 -70°; O1-C2-N5-C6 0°; C2-N5-C6-C7 1° | 0.012 |
| 3 | O1-C2-C3-S4 -90°; C2-C3-S4-H15 -67°; O1-C2-N5-C6 4°; C2-N5-C6-C7 179° | 0.151 |
| 4 | O1-C2-C3-S4 75°; C2-C3-S4-H15 -51°; O1-C2-N5-C6 -177°; C2-N5-C6-C7 48° | 0.180 |

**OB(O)C#CCC(F)(F)F**

| conformer | shape | relative energy (eV) |
| --- | --- | --- |
| 1 | H11-O1-B2-O3 -180°; O1-B2-O3-H12 0°; C5-C6-C7-F8 -60° | 0.000 |
| 2 | H11-O1-B2-O3 0°; O1-B2-O3-H12 180°; C5-C6-C7-F8 -60° | 0.025 |
| 3 | H11-O1-B2-O3 -180°; O1-B2-O3-H12 -180°; C5-C6-C7-F8 -61° | 0.040 |

**O=C(Cc1cc[nH]c1/N=C/C1CCCC1)N1CNC[C@H](/C=N\O)C1**

| conformer | shape | relative energy (eV) |
| --- | --- | --- |
| 1 | O1-C2-C3-C4 -114°; C2-C3-C4-C5 -126°; N7-C8-N9-C10 -156°; N9-C10-C11-C12 -115°; O1-C2-N16-C17 167°; hydrogen bond N18-H···O23 2.14 Å; hydrogen bond O23-H···N9 2.08 Å | 0.000 |
| 2 | O1-C2-C3-C4 89°; C2-C3-C4-C5 -38°; N7-C8-N9-C10 -149°; N9-C10-C11-C12 -135°; O1-C2-N16-C17 0°; hydrogen bond O23-H···N9 2.09 Å | 0.044 |
| 3 | O1-C2-C3-C4 -120°; C2-C3-C4-C5 -144°; N7-C8-N9-C10 -142°; N9-C10-C11-C12 0°; O1-C2-N16-C17 6° | 0.121 |
| 4 | O1-C2-C3-C4 121°; C2-C3-C4-C5 129°; N7-C8-N9-C10 159°; N9-C10-C11-C12 133°; O1-C2-N16-C17 179° | 0.191 |
| 5 | O1-C2-C3-C4 -119°; C2-C3-C4-C5 -145°; N7-C8-N9-C10 -143°; N9-C10-C11-C12 2°; O1-C2-N16-C17 4° | 0.380 |

**O=C(Cc1cc[nH]c1/N=C\C1CCCC1)N1CNC[C@H](/C=N/O)C1**

| conformer | shape | relative energy (eV) |
| --- | --- | --- |
| 1 | O1-C2-C3-C4 -113°; C2-C3-C4-C5 -140°; N7-C8-N9-C10 -127°; N9-C10-C11-C12 101°; O1-C2-N16-C17 15° | 0.000 |
| 2 | O1-C2-C3-C4 -100°; C2-C3-C4-C5 -109°; N7-C8-N9-C10 97°; N9-C10-C11-C12 -94°; O1-C2-N16-C17 9° | 0.082 |
| 3 | O1-C2-C3-C4 114°; C2-C3-C4-C5 -38°; N7-C8-N9-C10 -135°; N9-C10-C11-C12 115°; O1-C2-N16-C17 167° | 0.097 |
| 4 | O1-C2-C3-C4 -120°; C2-C3-C4-C5 -147°; N7-C8-N9-C10 -123°; N9-C10-C11-C12 101°; O1-C2-N16-C17 -175° | 0.208 |
| 5 | O1-C2-C3-C4 -116°; C2-C3-C4-C5 -154°; N7-C8-N9-C10 -98°; N9-C10-C11-C12 -107°; O1-C2-N16-C17 162° | 0.212 |